# Geometry, calculated (gas phase, Å, at the energy minimum)

24
C9H12O2S
O 3.03 -2.50 0.66
H 2.49 -1.95 1.23
C -2.13 1.62 2.93
H -1.92 3.21 -1.25
H -2.70 2.12 3.70
H 2.26 -1.11 -1.47
C 2.19 -2.95 -0.38
C 1.52 -1.81 -1.09
H 0.65 0.04 -2.56
H 0.91 -2.17 -1.92
H -0.61 2.10 -3.02
C 0.08 0.50 -1.77
H -0.69 0.12 1.49
C -1.40 1.74 0.25
O 0.70 -1.17 -0.12
H -1.08 1.60 3.22
S -2.37 2.60 1.44
H -2.51 0.61 2.80
H 2.82 -3.49 -1.09
H 1.42 -3.64 -0.00
C -0.70 0.58 0.52
C -0.63 1.68 -2.03
C -1.37 2.30 -1.04
C 0.05 -0.03 -0.49

Structure: CSc1cccc(OCCO)c1

33
C15H16OS
C -3.32 -2.68 1.86
H -0.61 -3.47 -1.02
H -2.88 -2.86 -0.23
C 0.77 1.17 -1.46
C 1.33 4.80 -3.25
C -2.80 -2.58 3.14
C -1.08 -2.77 0.94
H 0.79 -3.28 0.03
C 1.81 3.23 -0.73
H 0.25 0.62 -2.22
C 2.14 2.62 0.48
H 1.09 5.22 -4.22
H 2.67 3.18 1.23
H -1.01 -2.50 4.32
C -1.42 -2.57 3.33
C 0.09 -1.48 -0.87
O 0.81 -0.71 0.08
H 2.04 0.82 1.67
H -4.39 -2.70 1.71
C 1.13 2.50 -1.70
S 0.65 3.14 -3.27
H 0.50 -2.65 2.37
H -0.86 -0.98 -1.11
H 2.41 4.78 -3.13
C -0.57 -2.67 2.23
C -2.47 -2.78 0.77
H 2.09 4.26 -0.90
C -0.17 -2.84 -0.25
H 0.68 -1.57 -1.79
H -3.46 -2.51 3.99
C 1.79 1.30 0.73
C 1.10 0.58 -0.24
H 0.87 5.41 -2.47

Structure: CSc1cccc(OCCc2ccccc2)c1